**Isomers (calculated, gas phase, 298.15 K)**

C8H13O2P (±2 kJ/mol):

isomer: enthalpy above the lowest of these (kJ/mol)
COC(=O)CC=C=CP(C)C: 81
C=C[C@@H](O/C=C/C=O)P(C)C: 114
C#CCCC(=O)OCP(C)C: 94
C#C[C@@H]1CO[C@@H](P(C)(C)=O)C1: 20
C=CCC(=O)/C=C(\O)P(C)C: 23
CP(C)[C@H]1[C@@H]2[C@@H](CC(=O)O)[C@@H]21: 97
C=CC(=O)/C=C\[C@@H](O)P(C)C: 78
CC(=O)/C=C/C(=O)CP(C)C: 0

C12H24N4O5S2 (±1.4 kJ/mol):

COC(=O)[C@@H]1CSC[C@@]2(S(N)(=O)=O)C[C@](NN)(N(C)C)OC[C@H]12: 18
COC(=O)[C@@H]1CSC[C@@]2(S(N)(=O)=O)C[C@@](NN)(N(C)C)OC[C@H]12: 0
COC(=O)[C@@H]1CSC[C@@]2(S(N)(=O)=O)C[C@](NN)(N(C)C)OC[C@@H]12: 0
COC(=O)[C@@H]1CSC[C@@]2(S(N)(=O)=O)C[C@@](NN)(N(C)C)OC[C@@H]12: 0

C14H27NO (±1.1 kJ/mol):

C[C@@H]1CCCC[C@H]1OC1(CN)CCCCC1: 9
C[C@@H]1CCCC[C@@H]1OC1(CN)CCCCC1: 0

C6H10O5S (±0.9 kJ/mol):

CS(=O)(=O)[C@@H](O)/C=C\CC(=O)O: 3
CS(=O)(=O)[C@@H](O)/C=C/CC(=O)O: 0

C10H12O3S (±3 kJ/mol):

CS(=O)(=O)c1cc(O)cc(C2CC2)c1: 113
CSCOC(=O)c1cccc(CO)c1: 12
CSCOC(=O)COc1ccccc1: 51
CS[C@@H](O)C(=O)OCc1ccccc1: 11
CSc1cccc(C(=O)OCCO)c1: 0
CSc1cccc(OCOC(C)=O)c1: 14
CS(=O)(=O)/C=C(\O)Cc1ccccc1: 51
COc1cccc(C(=O)OCSC)c1: 34
CC(=O)c1cccc(CS(C)(=O)=O)c1: 14
COC(=O)C[C@@H](CC=O)c1cccs1: 34
COCC(=O)CCC(=O)c1cccs1: 86
COCCC(=O)C(=O)Cc1cccs1: 114

C11H10ClFO (±3 kJ/mol):

C=C(F)CO/C=C\c1ccc(Cl)cc1: 95
O=C(/C=C/c1ccc(Cl)cc1)CCF: 0

C9H12ClNO (±0.9 kJ/mol):

CN(/C=C/c1ccco1)CCCl: 0
CN(/C=C\c1ccco1)CCCl: 19

C7H12O2 (±0.8 kJ/mol):

OCC/C=C/[C@@H]1C[C@H]1O: 5
OCC/C=C\[C@@H]1C[C@H]1O: 12
OCC/C=C/[C@@H]1C[C@@H]1O: 3
OCC/C=C\[C@@H]1C[C@@H]1O: 0